Computed proton affinities of CS(=O)(=O)CC(=O)c1cccc(Br)c1 (gas phase, 298.15 K, from a machine-learned potential, ±0.6 kcal/mol):

ion formed	atom	proton affinity (kcal/mol)
CS(=O)(=O)CC(=[OH+])c1cccc(Br)c1	O	202.5